Geometry, calculated (isolated molecules, Å, at the energy minimum)

NC(=O)[C@@H]1CO[C@H](C(=O)O)C1, C6H9NO4:

Rotational constants (GHz): 1.892, 0.820, 0.747

20
C6H9NO4
C -0.2527 -1.6228 -0.7775
H 0.7728 -2.1015 1.0870
H 1.0832 0.6360 -1.2930
H -2.3518 0.0269 0.2367
C -0.3822 -0.2473 1.1519
N 1.9305 0.2783 -0.8805
C -1.1708 1.7352 -0.2148
O -0.4607 2.2595 -1.0290
H -0.9939 -2.3869 -0.5239
H 0.3421 -1.9618 -1.6211
C -1.3069 0.2474 0.0077
O -1.9244 2.4172 0.6650
H -0.9710 -0.7489 1.9156
H 0.1607 0.5662 1.6292
H -1.7515 3.3548 0.5117
H 2.7928 0.7679 -1.0371
O -0.9006 -0.4163 -1.1686
O 2.9093 -0.9348 0.7586
C 0.5623 -1.2451 0.4524
C 1.9128 -0.6240 0.1297

NC(=O)[C@@H]1CO[C@H](C(=O)OO)C1, C6H9NO5:

Rotational constants (GHz): 1.883, 0.568, 0.518

21
C6H9NO5
H -0.4912 -1.1197 1.0905
H -0.6958 -0.2948 -2.6648
H 1.0456 0.0409 -2.5015
O -1.6883 2.3859 2.9352
C 0.2036 -1.3176 -0.9799
H -0.0480 -2.2613 -1.4552
H -2.0896 0.7855 -0.5089
N 2.1743 -0.3997 0.1294
O -1.9480 1.7044 1.6972
C -0.8016 1.4057 1.0729
C 1.5921 -1.5079 -0.3887
H 3.0571 -0.5182 0.5921
H -1.7749 -1.4647 -0.0642
H -0.7114 2.4507 2.8993
C -1.0697 0.5933 -0.1689
C 0.1251 -0.1480 -1.9567
O 0.2811 1.7206 1.5003
O -0.1293 0.9923 -1.1409
O 2.1342 -2.5983 -0.3977
C -0.8456 -0.9209 0.0807
H 1.6802 0.4718 0.2297

NC(=O)[C@@H]1CO[C@@H](C(N)=O)C1, C6H10N2O3:

Rotational constants (GHz): 2.210, 0.668, 0.609

21
C6H10N2O3
H -1.7390 -0.4301 1.3757
H 0.9121 -1.2771 2.5394
C 0.6502 0.8607 -0.5073
H 1.3546 0.5280 -1.2644
C -1.6371 0.5135 -1.5267
H -1.7116 1.2970 0.9409
H -1.3992 -1.2572 -2.5655
O 0.0396 0.5355 1.7446
O -2.1545 1.6131 -1.4984
O 2.9711 -0.8058 0.2076
C 2.0315 -0.6410 0.9633
C -0.6545 0.0603 -0.4676
C -1.1395 0.3698 0.9443
H 2.2239 -2.3335 2.0718
H 1.8093 1.4490 1.2447
C 1.1819 0.6277 0.8980
H -2.4745 -0.1018 -3.2749
H 0.4155 1.9138 -0.6545
N 1.6482 -1.5293 1.9060
N -1.8920 -0.3879 -2.5093
H -0.4360 -1.0047 -0.5677

NC(=O)[C@@H]1CO[C@H](C(N)=O)C1, C6H10N2O3:

Rotational constants (GHz): 1.801, 0.903, 0.754

21
C6H10N2O3
O -0.2782 -1.6267 -0.8537
H 0.3056 0.1862 -1.6721
H 1.4241 -1.1760 -1.8874
C -1.7907 -0.0316 0.1796
H 0.1698 -0.0158 1.9498
N 0.8500 2.0551 0.5766
C 1.4233 -0.2906 0.1422
C -0.7988 -1.1824 0.3892
C 0.4160 -0.7677 1.2061
H -1.3509 -2.0119 0.8303
C 0.7488 -0.6917 -1.1903
N -2.5311 -0.1502 -0.9385
O 2.8429 1.5494 -0.3587
H 1.0501 3.0328 0.4690
O -1.9094 0.8866 0.9766
H -0.0658 1.7721 0.8884
H -2.2912 -0.8541 -1.6128
H 0.8128 -1.6380 1.7217
H 2.3696 -0.8134 0.2457
H -3.1757 0.5819 -1.1735
C 1.7787 1.1860 0.1120

NC(=O)[C@@H]1CO[C@@H](Cl)C1, C5H8ClNO2:

Rotational constants (GHz): 2.975, 0.803, 0.731

17
C5H8ClNO2
C 0.1669 -0.8012 1.4183
C 0.4320 1.2635 -1.6123
H 1.1370 1.9600 -2.0499
H -0.1190 2.0308 0.3593
N -0.8158 -1.0342 2.3241
H 0.9754 -1.6513 -0.8535
Cl -1.2046 1.8141 -2.2272
O 0.7184 -0.0081 -2.0418
H -1.3641 -0.0296 0.1007
H -0.5639 -1.4250 3.2133
O 1.3308 -1.0822 1.6265
H -1.7662 -0.7734 2.1506
H -0.6474 -1.4873 -1.5804
C -0.2828 -0.1574 0.1213
C 0.1776 -0.9581 -1.1073
C 0.3992 1.1960 -0.1017
H 1.4266 1.1434 0.2600

NC(=O)[C@@H]1CO[C@H](Cl)C1, C5H8ClNO2:

Rotational constants (GHz): 2.830, 0.843, 0.748

17
C5H8ClNO2
H 1.4733 0.1296 -1.0977
C -0.0714 -1.6000 0.1154
N -0.9383 -2.5063 -0.4061
H -1.4826 -0.0562 -0.4198
H -1.0590 1.0101 1.6324
H 0.0438 2.9446 0.7761
C 0.4872 2.0026 0.4780
O 0.3803 1.8810 -0.8979
H -1.7742 -2.2285 -0.8806
H -0.7162 -3.4814 -0.3228
H 0.0892 0.3492 -2.2068
Cl 2.2270 2.1364 0.9732
O 0.9457 -1.9265 0.6926
H 0.5387 0.2552 1.7751
C -0.1497 0.7488 1.0962
C -0.4396 -0.1475 -0.1163
C 0.4457 0.4888 -1.1911